Distorted molecules, calculated forces (kcal/mol/Å, ±0.2) and positions (Å). Atoms in the order of the SMILES, hydrogens last

**CSc1cnn[nH]1**

Energy above the relaxed shape: 13.2 kcal/mol

| atom | Fx (kcal/mol/Å) | Fy (kcal/mol/Å) | Fz (kcal/mol/Å) | x (Å) | y (Å) | z (Å) |
| --- | --- | --- | --- | --- | --- | --- |
| C1 | -18.0 | 60.0 | 41.8 | -1.545 | 0.177 | -1.461 |
| S2 | 5.2 | -6.2 | 16.1 | -1.573 | -0.388 | 0.225 |
| C3 | 4.3 | 1.3 | -14.6 | 0.107 | -0.165 | 0.651 |
| C4 | 28.4 | 17.9 | -67.0 | 1.189 | 0.328 | -0.023 |
| N5 | -77.9 | -12.1 | 17.1 | 2.375 | 0.245 | 0.685 |
| N6 | 102.4 | -9.8 | 57.1 | 1.942 | -0.260 | 1.808 |
| N7 | -46.1 | 5.7 | -15.3 | 0.697 | -0.552 | 1.812 |
| H8 | -5.9 | -10.8 | -0.5 | -1.245 | 1.241 | -1.487 |
| H9 | 42.3 | -42.4 | -40.0 | -0.911 | -0.354 | -2.044 |
| H10 | -18.2 | -1.2 | -10.4 | -2.554 | 0.084 | -1.778 |
| H11 | -15.9 | 0.3 | 9.9 | 1.317 | 0.647 | -1.059 |
| H12 | -0.5 | -2.6 | 5.8 | 0.273 | -0.906 | 2.644 |

**CC(=O)C/C=C(\C)[SiH3]**

Energy above the relaxed shape: 25.0 kcal/mol

| atom | Fx (kcal/mol/Å) | Fy (kcal/mol/Å) | Fz (kcal/mol/Å) | x (Å) | y (Å) | z (Å) |
| --- | --- | --- | --- | --- | --- | --- |
| C1 | 80.5 | 24.1 | -37.2 | -0.605 | 0.410 | 2.468 |
| C2 | 109.5 | 131.3 | -66.1 | -0.687 | -1.040 | 2.002 |
| O3 | -135.0 | -127.5 | 62.4 | -1.539 | -1.674 | 2.382 |
| C4 | -38.6 | 40.0 | 28.5 | 0.271 | -1.460 | 0.858 |
| C5 | 45.4 | 66.6 | -62.1 | -0.311 | -0.897 | -0.371 |
| C6 | -31.8 | -58.2 | 12.9 | 0.211 | 0.185 | -1.129 |
| C7 | -4.1 | -27.0 | 30.5 | 1.450 | 0.957 | -0.773 |
| Si8 | 47.9 | 9.7 | 24.8 | -0.631 | 0.619 | -2.790 |
| H9 | -11.0 | 3.6 | 7.8 | -1.392 | 0.672 | 3.134 |
| H10 | -14.1 | -30.4 | 34.5 | -0.478 | 1.146 | 1.571 |
| H11 | -32.2 | 1.3 | -4.6 | 0.427 | 0.501 | 2.958 |
| H12 | 35.6 | 16.7 | -0.5 | 1.229 | -1.130 | 1.114 |
| H13 | -1.2 | -61.4 | -6.5 | 0.262 | -2.483 | 0.885 |
| H14 | -12.3 | -8.8 | 2.7 | -1.172 | -1.362 | -0.798 |
| H15 | 1.7 | -0.8 | -11.3 | 1.839 | 0.619 | 0.205 |
| H16 | 5.3 | 23.7 | -9.3 | 1.137 | 1.957 | -0.568 |
| H17 | -4.7 | 8.7 | -0.4 | 2.244 | 0.853 | -1.515 |
| H18 | -6.5 | -1.4 | 3.6 | 0.412 | 0.556 | -3.860 |
| H19 | -6.8 | 12.0 | -2.0 | -1.074 | 1.996 | -2.711 |
| H20 | -27.6 | -22.1 | -7.7 | -1.693 | -0.262 | -3.034 |

**Nc1cccnc1C=O**

Energy above the relaxed shape: 9.0 kcal/mol

| atom | Fx (kcal/mol/Å) | Fy (kcal/mol/Å) | Fz (kcal/mol/Å) | x (Å) | y (Å) | z (Å) |
| --- | --- | --- | --- | --- | --- | --- |
| N1 | -1.7 | 0.2 | -1.3 | 0.477 | 1.414 | 1.405 |
| C2 | 1.7 | 9.2 | 8.6 | 0.310 | 0.359 | 0.561 |
| C3 | -6.9 | 54.2 | 29.1 | 1.086 | -0.806 | 0.685 |
| C4 | 83.1 | -136.0 | 5.0 | 0.859 | -1.738 | -0.228 |
| C5 | -35.8 | 21.9 | -27.4 | -0.024 | -1.692 | -1.247 |
| N6 | -10.3 | 7.0 | -7.3 | -0.775 | -0.613 | -1.377 |
| C7 | -1.5 | -0.8 | -2.3 | -0.621 | 0.391 | -0.496 |
| C8 | -0.2 | -0.2 | -0.5 | -1.525 | 1.525 | -0.710 |
| O9 | 0.1 | 0.4 | 0.5 | -1.568 | 2.526 | -0.015 |
| H10 | 0.0 | 0.0 | -0.2 | 0.977 | 1.268 | 2.261 |
| H11 | 0.2 | 0.2 | 0.1 | -0.204 | 2.155 | 1.355 |
| H12 | -0.3 | -3.9 | -3.2 | 1.810 | -0.884 | 1.486 |
| H13 | -31.7 | 48.5 | -4.4 | 1.505 | -2.731 | -0.143 |
| H14 | 3.1 | -0.7 | 3.3 | -0.171 | -2.481 | -1.972 |
| H15 | 0.2 | -0.1 | 0.0 | -2.195 | 1.397 | -1.572 |

**CB(C)CCl**

Energy above the relaxed shape: 3.3 kcal/mol

| atom | Fx (kcal/mol/Å) | Fy (kcal/mol/Å) | Fz (kcal/mol/Å) | x (Å) | y (Å) | z (Å) |
| --- | --- | --- | --- | --- | --- | --- |
| C1 | -11.2 | 7.4 | -12.4 | -0.677 | -0.981 | -0.973 |
| B2 | -5.9 | 10.1 | -5.8 | 0.040 | -0.006 | -0.022 |
| C3 | -20.6 | 45.8 | 35.4 | 1.172 | 0.932 | -0.579 |
| C4 | -14.4 | -2.7 | -15.0 | -0.374 | 0.133 | 1.493 |
| Cl5 | 10.3 | 6.5 | -3.5 | -1.715 | -0.941 | 2.070 |
| H6 | -3.3 | 7.2 | 3.8 | -1.758 | -0.841 | -0.993 |
| H7 | 6.2 | -25.1 | 7.6 | -0.612 | -1.969 | -0.584 |
| H8 | 5.4 | -0.8 | -2.3 | -0.344 | -0.966 | -2.003 |
| H9 | 24.5 | -18.8 | -17.1 | 1.979 | 0.397 | -0.985 |
| H10 | 4.2 | -12.2 | 7.1 | 0.760 | 1.595 | -1.371 |
| H11 | -6.8 | -14.1 | -15.8 | 1.591 | 1.625 | 0.203 |
| H12 | -0.9 | 2.0 | 1.1 | -0.671 | 1.156 | 1.709 |
| H13 | 12.6 | -5.2 | 16.9 | 0.500 | -0.068 | 2.071 |

**CS(=O)(=O)/C=C/C=C\C=C/c1ccncc1**

Energy above the relaxed shape: 197.0 kcal/mol

| atom | Fx (kcal/mol/Å) | Fy (kcal/mol/Å) | Fz (kcal/mol/Å) | x (Å) | y (Å) | z (Å) |
| --- | --- | --- | --- | --- | --- | --- |
| C1 | -48.6 | 53.7 | -12.3 | 0.650 | -5.667 | 0.164 |
| S2 | -80.9 | 2.3 | -33.6 | 0.346 | -4.593 | -1.252 |
| O3 | 124.9 | -20.2 | 17.9 | -1.186 | -4.299 | -1.352 |
| O4 | -2.1 | -33.2 | -32.4 | 1.045 | -5.153 | -2.360 |
| C5 | -196.0 | 104.5 | 93.0 | 1.295 | -3.173 | -1.131 |
| C6 | -57.3 | -2.6 | -120.0 | 0.574 | -2.037 | -0.562 |
| C7 | 150.3 | -131.2 | 9.1 | 1.112 | -0.594 | -0.569 |
| C8 | 0.5 | -3.8 | -8.0 | 0.539 | 0.534 | -0.278 |
| C9 | -44.7 | 246.1 | 97.7 | -0.803 | 0.600 | -0.379 |
| C10 | -95.3 | -85.0 | -30.5 | -1.485 | 1.864 | 0.004 |
| C11 | 6.3 | -59.9 | -90.4 | -1.045 | 3.059 | 0.728 |
| C12 | 103.3 | 4.7 | 118.6 | -1.532 | 4.268 | 0.187 |
| C13 | 84.9 | -24.6 | 67.8 | -0.926 | 5.368 | 0.654 |
| N14 | -101.8 | 131.1 | -75.4 | 0.191 | 5.384 | 1.605 |
| C15 | 44.5 | -205.8 | 33.5 | 0.599 | 4.301 | 1.937 |
| C16 | -24.1 | 46.3 | 53.9 | 0.124 | 2.955 | 1.414 |
| H17 | 44.6 | -33.5 | 3.1 | -0.054 | -5.054 | 0.850 |
| H18 | 4.7 | -7.3 | 3.9 | 0.112 | -6.554 | -0.150 |
| H19 | -17.8 | 3.5 | 16.9 | 1.747 | -5.772 | 0.211 |
| H20 | 154.3 | -9.1 | -2.8 | 2.226 | -2.972 | -1.044 |
| H21 | 77.5 | 9.0 | 48.8 | -0.668 | -2.172 | -0.952 |
| H22 | -82.7 | 1.2 | 0.8 | 2.386 | -0.605 | -0.598 |
| H23 | 36.4 | 40.4 | 5.9 | 1.039 | 1.416 | -0.135 |
| H24 | -95.6 | -122.9 | -59.0 | -1.291 | -0.143 | -0.693 |
| H25 | 99.7 | -15.1 | 14.3 | -2.843 | 1.966 | -0.252 |
| H26 | -110.9 | 2.8 | -106.5 | -2.116 | 4.640 | -0.477 |
| H27 | -14.6 | 61.4 | -19.0 | -1.191 | 6.289 | 0.325 |
| H28 | 21.0 | 16.9 | 11.2 | 1.320 | 4.134 | 2.705 |
| H29 | 19.4 | 30.5 | -6.7 | 0.252 | 1.940 | 1.865 |

**CC(=O)/C=C(\CC(C)=O)C1CC1**

Energy above the relaxed shape: 221.2 kcal/mol

| atom | Fx (kcal/mol/Å) | Fy (kcal/mol/Å) | Fz (kcal/mol/Å) | x (Å) | y (Å) | z (Å) |
| --- | --- | --- | --- | --- | --- | --- |
| C1 | -8.1 | -30.3 | 29.2 | -0.679 | 1.273 | 3.165 |
| C2 | -26.4 | 135.2 | 23.2 | -0.827 | 0.827 | 1.656 |
| O3 | 71.2 | -130.0 | 37.4 | -1.508 | 1.809 | 0.982 |
| C4 | -51.0 | 61.9 | -146.7 | -0.062 | -0.398 | 1.351 |
| C5 | -32.7 | 33.8 | 218.2 | -0.026 | -0.722 | -0.121 |
| C6 | -203.2 | -59.6 | 16.8 | -0.785 | -0.099 | -1.103 |
| C7 | 239.2 | 200.7 | 14.0 | -0.353 | 1.016 | -1.680 |
| C8 | -75.3 | 8.8 | -89.6 | -1.070 | 2.133 | -2.298 |
| O9 | -133.4 | -16.1 | -39.7 | 0.998 | 1.228 | -1.431 |
| C10 | 254.4 | -29.2 | 26.6 | 0.433 | -1.939 | -0.447 |
| C11 | -147.2 | 108.0 | -235.3 | 1.877 | -2.401 | 0.374 |
| C12 | -79.8 | -3.8 | 186.5 | 1.953 | -1.693 | -1.195 |
| H13 | -1.9 | -0.4 | -11.5 | -1.082 | 0.465 | 3.817 |
| H14 | 30.9 | -11.8 | -16.8 | -1.365 | 2.123 | 3.447 |
| H15 | -34.2 | 14.9 | -32.6 | 0.383 | 1.284 | 3.637 |
| H16 | 11.8 | -20.5 | 3.5 | 0.440 | -0.807 | 2.185 |
| H17 | 85.4 | -14.0 | -17.7 | -2.078 | 0.079 | -0.775 |
| H18 | -17.2 | -19.9 | -30.1 | -0.785 | -0.823 | -1.878 |
| H19 | 50.4 | 50.7 | 38.7 | -1.859 | 1.501 | -3.116 |
| H20 | 15.8 | -71.6 | 0.8 | -0.666 | 3.171 | -2.710 |
| H21 | -15.1 | -24.0 | 34.4 | -1.804 | 2.696 | -1.746 |
| H22 | -62.6 | -75.5 | -43.0 | 0.119 | -2.810 | -0.781 |
| H23 | 30.1 | -181.6 | -8.3 | 2.078 | -3.311 | 0.329 |
| H24 | 60.5 | 107.2 | 141.0 | 2.208 | -1.937 | 1.110 |
| H25 | 30.2 | -74.2 | -90.1 | 2.178 | -2.316 | -1.905 |
| H26 | 8.3 | 41.6 | -9.3 | 2.359 | -0.752 | -1.078 |

**CO/C(CCCl)=N/CF**

Energy above the relaxed shape: 22.6 kcal/mol

| atom | Fx (kcal/mol/Å) | Fy (kcal/mol/Å) | Fz (kcal/mol/Å) | x (Å) | y (Å) | z (Å) |
| --- | --- | --- | --- | --- | --- | --- |
| C1 | 0.7 | -0.6 | -0.3 | 1.900 | 1.696 | 0.304 |
| O2 | 0.5 | -0.6 | 0.6 | 0.904 | 1.106 | -0.532 |
| C3 | -2.6 | 7.3 | -6.1 | -0.013 | 0.353 | 0.093 |
| C4 | -37.8 | 60.2 | -36.6 | -0.964 | -0.242 | -0.908 |
| C5 | -3.8 | 6.5 | -5.1 | -0.244 | -1.053 | -1.966 |
| Cl6 | -0.6 | 0.5 | 1.6 | 0.597 | -2.446 | -1.223 |
| N7 | -0.7 | -1.9 | 0.1 | 0.008 | 0.233 | 1.357 |
| C8 | -1.0 | 0.6 | 0.8 | -0.974 | -0.609 | 1.970 |
| F9 | 0.4 | -0.3 | 0.1 | -2.264 | -0.123 | 1.761 |
| H10 | -0.1 | 0.1 | 0.2 | 1.439 | 2.359 | 1.031 |
| H11 | -0.3 | -0.1 | 0.2 | 2.550 | 2.246 | -0.368 |
| H12 | -0.1 | 0.3 | 0.0 | 2.454 | 0.923 | 0.832 |
| H13 | -3.9 | 4.7 | -2.7 | -1.710 | -0.851 | -0.407 |
| H14 | 48.8 | -76.4 | 46.3 | -1.646 | 0.825 | -1.552 |
| H15 | -0.4 | -0.3 | 0.5 | 0.513 | -0.468 | -2.478 |
| H16 | 0.6 | 0.1 | 0.6 | -0.946 | -1.462 | -2.686 |
| H17 | 0.2 | -0.3 | 0.1 | -0.947 | -1.627 | 1.577 |
| H18 | 0.0 | 0.0 | -0.3 | -0.816 | -0.616 | 3.044 |

**CC#C/C=C/[C@H]1C[C@@H]1Cl**

Energy above the relaxed shape: 24.7 kcal/mol

| atom | Fx (kcal/mol/Å) | Fy (kcal/mol/Å) | Fz (kcal/mol/Å) | x (Å) | y (Å) | z (Å) |
| --- | --- | --- | --- | --- | --- | --- |
| C1 | -13.2 | -7.6 | -75.6 | -3.702 | 0.799 | 2.177 |
| C2 | 34.2 | -32.7 | 1.3 | -2.590 | 0.592 | 1.250 |
| C3 | 8.2 | 17.3 | -16.8 | -1.627 | 0.174 | 0.618 |
| C4 | -15.7 | -17.6 | 84.5 | -0.488 | -0.047 | -0.310 |
| C5 | -39.5 | 16.4 | -19.0 | 0.648 | -0.646 | 0.160 |
| C6 | 40.2 | -48.0 | -22.5 | 1.770 | -0.909 | -0.734 |
| C7 | -77.4 | 113.6 | 144.4 | 1.962 | -0.335 | -2.163 |
| C8 | -34.1 | -43.5 | -44.1 | 2.835 | 0.140 | -0.902 |
| Cl9 | 23.9 | -5.5 | 0.0 | 4.478 | -0.322 | -0.855 |
| H10 | -0.2 | 11.3 | 2.2 | -4.442 | 0.008 | 1.988 |
| H11 | 20.4 | 1.5 | 55.0 | -3.451 | 0.790 | 3.168 |
| H12 | -21.2 | 9.9 | 9.5 | -4.057 | 1.764 | 1.865 |
| H13 | 5.8 | 2.9 | -28.1 | -0.682 | 0.294 | -1.284 |
| H14 | -1.0 | 5.3 | -18.5 | 0.717 | -0.953 | 1.220 |
| H15 | -6.4 | 39.4 | 6.9 | 2.139 | -1.992 | -0.709 |
| H16 | 51.1 | -64.1 | -79.8 | 2.429 | -0.886 | -2.816 |
| H17 | 32.7 | -23.7 | -5.1 | 1.143 | 0.403 | -2.423 |
| H18 | -7.8 | 25.1 | 5.7 | 2.662 | 1.070 | -0.447 |